Computed reaction enthalpies from bond strengths (gas phase, 298.15 K, bond dissociation enthalpies in kcal/mol, from a machine-learned potential, ±0.5 kcal/mol)

C#CCC(=N)N + OO (hydrogen peroxide) -> C#CCO (hydroxymethylacetylene) + N=C(N)O
Broken: C-C in C#CCC(=N)N 78.4, O-O in OO (hydrogen peroxide) 50.1
Formed: C-O in C#CCO (hydroxymethylacetylene) 80.6, C-O in N=C(N)O 107.2
ΔH = 128.5 - 187.8 = -59.3 kcal/mol

ClC1CCCN1 + BrBr (bromine) -> ClC1CC(Br)CN1 + Br (hydrogen bromide)
Broken: C-H in ClC1CCCN1 97.8, Br-Br in BrBr (bromine) 46.0
Formed: C-Br in ClC1CC(Br)CN1 67.6, H-Br in Br (hydrogen bromide) 87.2
ΔH = 143.8 - 154.8 = -11.0 kcal/mol

CSC1=CC(=O)OC1=O + N (ammonia) -> CSN + O=C1C=CC(=O)O1
Broken: S-C in CSC1=CC(=O)OC1=O 94.9, N-H in N (ammonia) 107.2
Formed: S-N in CSN 67.1, C-H in O=C1C=CC(=O)O1 118.9
ΔH = 202.1 - 186.0 = 16.1 kcal/mol

FC(F)C1CCSCC1 + F (hydrogen fluoride) -> FC(F)F (fluoroform) + C1CCSCC1
Broken: C-C in FC(F)C1CCSCC1 94.9, F-H in F (hydrogen fluoride) 136.3
Formed: C-F in FC(F)F (fluoroform) 127.5, C-H in C1CCSCC1 99.1
ΔH = 231.2 - 226.6 = 4.6 kcal/mol

CN(C)CC=CC(=O)O + Cl (hydrogen chloride) -> O=C(O)C=CCl + CN(C)C (trimethylamine)
Broken: C-C in CN(C)CC=CC(=O)O 94.6, Cl-H in Cl (hydrogen chloride) 103.0
Formed: C-Cl in O=C(O)C=CCl 95.5, C-H in CN(C)C (trimethylamine) 92.4
ΔH = 197.6 - 187.9 = 9.7 kcal/mol